## Geometry (computed, isolated molecules, Å, at the energy minimum)

### c1nc(CO[C@H]2CCC[C@H]3CCCC[C@H]32)no1, C13H20N2O2

37
C13H20N2O2
H -0.1674 1.1008 3.5098
H 2.0387 0.0586 3.0440
C -1.6352 -1.2199 -1.9839
H -1.7471 -1.8019 -1.0659
C 1.1068 0.2830 1.1122
H 2.1050 1.9573 -0.8742
C 1.2424 2.3464 -0.3246
H -2.5685 -1.2648 -2.5421
H -2.2532 -0.1852 3.1650
H -0.1324 -1.2495 0.3111
C 0.7810 -2.2062 -4.3417
C 1.2709 1.8029 1.0994
O -1.4022 0.1434 -1.7325
N 0.1363 -2.8640 -2.3679
H 1.2411 -1.3893 2.4517
H 1.3812 -2.2368 -5.2349
C -0.0371 1.9323 -1.0423
C -1.4312 0.1843 1.2009
C -1.3586 -0.4357 2.5929
H -1.3366 -1.5261 2.4985
H -0.9061 2.3881 -0.5631
C -0.1802 -0.1566 0.3916
O 1.0374 -3.1233 -3.4095
N -0.1711 -1.3873 -4.0479
C 1.1474 -0.3017 2.5252
H 1.9530 -0.1321 0.5519
C -0.1067 0.0241 3.3319
H 0.4763 2.2768 1.6804
H -0.0483 -0.4506 4.3125
H -0.0315 2.2654 -2.0801
C -0.5476 -1.8423 -2.8005
C -0.1961 0.4246 -1.0236
H -1.5401 1.2672 1.2947
H -2.3175 -0.1662 0.6699
H 1.3342 3.4330 -0.3224
H 2.2129 2.0644 1.5867
H 0.6498 -0.0132 -1.5730

Rotational constants (GHz): 0.821, 0.285, 0.267

### c1nc(CO[C@H]2CCC[C@H]3CCCC[C@@H]32)no1, C13H20N2O2

37
C13H20N2O2
H -1.7126 -2.5337 1.8919
C -1.9549 2.6210 3.1991
H 0.0519 1.1203 -2.8375
H 2.5950 0.7002 -1.1893
H 0.4072 -3.3664 0.7878
C -0.5167 -3.2235 0.2219
C 1.0330 2.6407 1.3484
H 1.1276 3.2901 0.4753
C -0.5536 -0.8817 1.1106
C -0.1900 -2.7708 -1.2068
H -0.9574 -3.1287 -1.8963
C 1.6228 1.1674 -1.3662
C -0.0725 -1.2436 -1.3430
C -1.3620 -2.1716 0.9253
O 1.3146 1.2955 1.0373
H 1.6539 0.8604 -3.5043
H 1.7779 -1.3594 -2.4145
C 0.7198 0.8526 -0.1865
H 1.7549 2.9479 2.1015
O -2.4351 3.1431 2.0703
H -1.0722 -0.8267 -1.5200
H -0.0100 -0.9099 2.0544
C 0.4436 -0.6340 -0.0365
H 1.4011 -1.1129 0.2028
H -0.2419 1.3651 -0.3260
C -0.3453 2.7773 1.9102
N -0.6903 2.3691 3.1829
H -1.2360 -0.0290 1.1757
H 0.7508 -3.2250 -1.5277
C 0.8031 -0.8752 -2.5364
N -1.3372 3.2459 1.2056
H 0.3629 -1.2802 -3.4506
H -1.0230 -4.1888 0.2039
C 1.0117 0.6281 -2.6542
H 1.7868 2.2447 -1.4347
H -2.6549 2.4665 4.0018
H -2.2533 -1.9751 0.3239

Rotational constants (GHz): 0.734, 0.320, 0.257

### c1nc(CO[C@H]2CCC[C@@H]3CCCC[C@H]32)no1, C13H20N2O2

37
C13H20N2O2
H -3.9321 -0.1185 -1.8033
H 1.3731 1.2233 0.5240
C 2.2554 -0.0990 -0.9428
C -2.6422 0.9866 -0.4655
C 1.9076 -1.3597 -1.7268
H -0.6638 -1.6599 -0.7651
C -0.5503 -0.8397 -1.4842
H -3.4364 1.2294 0.2425
H -2.1325 -1.5632 -2.7542
H 1.9627 -1.5664 2.5938
H -1.4211 0.0189 1.0194
H 2.7026 -1.5857 -2.4387
C -1.3189 0.8073 0.2696
C 0.4541 2.0085 4.0835
N 1.0549 1.6813 2.9895
N 0.7385 -0.1424 4.2814
O 0.9942 -0.7470 1.0197
C -1.8780 -0.6504 -2.2106
H 3.1916 -0.2312 -0.3954
C -0.1974 0.4215 -0.6904
H -2.5628 1.8326 -1.1553
O 0.2242 0.9966 4.9162
H 2.8101 -0.1938 1.8575
H -1.0465 1.7214 0.8030
H 0.3205 -2.1146 -2.9873
H -0.0702 1.2382 -1.4149
H 1.8443 -2.2026 -1.0357
C -3.0015 -0.2684 -1.2536
H -3.1733 -1.0927 -0.5552
C 0.5748 -1.1988 -2.4489
C 1.2102 0.3183 3.1578
H -1.7580 0.1403 -2.9601
H 2.4082 0.7373 -1.6311
H 0.1258 2.9849 4.3961
C 1.8299 -0.5866 2.1406
C 1.1409 0.2789 0.0243
H 0.6616 -0.4047 -3.1997

Rotational constants (GHz): 0.768, 0.312, 0.246

### c1nc(CS[C@]23CC[C@@H]4C[C@@]42CCCN3)co1, C13H18N2OS

35
C13H18N2OS
H 2.6226 -0.3482 -0.0223
H -1.2077 -0.8415 2.2708
C 0.5147 -0.2121 -0.5578
H 0.7432 -1.3500 1.0925
H 0.8751 -0.5458 -3.2787
H -2.1813 -2.1068 -1.7259
N -0.6241 3.9473 1.4643
C 1.9588 -2.0565 -1.2459
C -1.1972 3.9687 2.6175
H 0.1951 -3.2681 -1.9412
S 0.0818 1.5182 -0.9588
H -1.8923 4.6939 3.0001
H 2.7810 -2.3161 -1.9132
C 0.5959 -2.2663 -1.8682
H -2.3074 -0.3990 -1.3246
C 0.0163 2.2074 2.7013
C 0.1734 2.8026 1.4986
H 1.4188 3.2930 -0.1335
H 1.8246 1.7620 0.6553
O -0.8677 2.9489 3.4381
H 2.3220 0.0363 -1.7118
H 2.0547 -2.6823 -0.3555
H -1.4679 -2.6373 0.5738
C -0.3058 -1.1234 -1.4662
C -1.8911 -1.6474 0.3766
H -0.5960 -1.5675 -3.6001
C 0.1534 -1.2498 -2.8892
C 1.9778 -0.5646 -0.8735
H -1.6056 0.3733 1.0628
C -1.1483 -0.6076 1.2073
C -1.7545 -1.3165 -1.1052
H -2.9421 -1.6770 0.6693
C 1.0067 2.4027 0.3369
N 0.2673 -0.4847 0.8579
H 0.4056 1.3140 3.1488

Rotational constants (GHz): 0.918, 0.287, 0.264

### c1nc(CS[C@]23CCC[C@H]2CCS3)co1, C11H15NOS2

30
C11H15NOS2
C 1.7250 3.2342 1.2429
O 3.0038 2.8746 1.0192
S 0.4733 0.7904 -1.1170
S 1.0076 -1.3315 1.0052
H -1.3112 1.1015 0.9902
C -2.3085 -1.6687 -0.6515
C -0.2337 -0.5078 -0.0375
H 0.4094 0.0460 2.8901
H 0.8896 0.1560 -3.3829
H -1.5368 -0.5095 1.6815
N 0.9772 2.3049 1.7316
C -0.8126 -1.6139 -0.9911
C 1.3198 -0.1105 2.3147
H -2.9058 -1.9761 -1.5098
H -2.6499 0.4426 -0.9890
C 0.7341 -0.3905 -2.4552
H -2.4844 -2.3845 0.1534
H -0.4411 -2.1163 -3.0737
H -1.3551 -0.6231 -2.8328
H 2.0469 -0.6038 2.9582
H -0.3217 -2.5648 -0.7759
C -1.4351 0.0480 0.7475
C 1.8263 1.2049 1.8434
C -0.5321 -1.2275 -2.4469
C 3.0548 1.5677 1.4135
C -2.6270 -0.2602 -0.1542
H 3.9938 1.0614 1.2987
H 1.6179 -0.9947 -2.2442
H 1.4546 4.2462 1.0018
H -3.5792 -0.1950 0.3700

Rotational constants (GHz): 0.904, 0.372, 0.348

### c1nc(CS[C@]23CCC[C@@H]2CCS3)co1, C11H15NOS2

30
C11H15NOS2
C 0.1696 3.0294 0.4134
C -0.3539 -2.9746 -2.8398
C 0.8988 -1.3923 1.7747
H -2.9650 -0.3889 -1.5009
C -1.0944 -1.0929 -2.2129
C 0.2448 0.3988 0.3060
C 0.6105 0.9921 1.6703
C -1.9127 -0.1092 -1.4645
H 1.8342 -1.7989 2.1552
H 1.6884 1.1774 1.5972
C 1.0852 -0.8769 0.3198
H 0.9886 -0.0616 3.5423
H 0.9971 3.7335 0.4619
H -0.6325 -0.2911 2.8970
H -0.7142 3.5556 0.0630
C 0.4171 -0.1792 2.6235
C -0.0743 2.3380 1.7735
H 0.1599 -2.1899 1.7993
O 0.3900 -2.0738 -3.5167
S -1.5494 -0.0221 0.3093
N -1.2427 -2.4709 -2.0555
S 0.6397 1.7443 -0.8268
H -1.7904 0.8820 -1.8955
H -0.1405 -4.0125 -3.0206
C -0.1008 -0.8661 -3.1014
H 0.7783 -1.6121 -0.4183
H 0.3540 0.0161 -3.5098
H 0.3302 2.9437 2.5836
H 2.1264 -0.6072 0.1325
H -1.1419 2.2092 1.9402

Rotational constants (GHz): 0.880, 0.379, 0.339